Deprotonation enthalpies (calculated, gas phase, 298.15 K, ±0.5 kcal/mol):

**O=C(O)c1nc(CO)c[nH]1**

ion formed               atom  deprotonation enthalpy (kcal/mol)
O=C(O)c1nc(CO)c[n-]1     N     329.8
O=C([O-])c1nc(CO)c[nH]1  O     333.2
O=C(O)c1nc(C[O-])c[nH]1  O     363.3

**N#Cc1cccc(N)c1N**

ion formed           atom  deprotonation enthalpy (kcal/mol)
N#Cc1cccc(N)c1[NH-]  N     348.8
N#Cc1cccc([NH-])c1N  N     352.2